Computed conformers (gas phase, atoms numbered as in the SMILES, hydrogens last, ±0.1 kcal/mol)

COC(=O)[C@H]1S[C@H]2N[C@H](SCN(/C=N\O)c3cn[nH]c3)C[C@@H]21:

{"conformer": "1", "shape": "C1-O2-C3-O4 2°; O2-C3-C5-S6 72°; N8-C9-S10-C11 73°; C9-S10-C11-N12 81°; S10-C11-N12-C13 -79°", "energy_above_the_lowest_kcal_per_mol": 0.00}
{"conformer": "2", "shape": "C1-O2-C3-O4 -2°; O2-C3-C5-S6 -95°; N8-C9-S10-C11 84°; C9-S10-C11-N12 -106°; S10-C11-N12-C13 70°", "energy_above_the_lowest_kcal_per_mol": 0.72}
{"conformer": "3", "shape": "C1-O2-C3-O4 -2°; O2-C3-C5-S6 -89°; N8-C9-S10-C11 76°; C9-S10-C11-N12 69°; S10-C11-N12-C13 -135°", "energy_above_the_lowest_kcal_per_mol": 1.54}
{"conformer": "4", "shape": "C1-O2-C3-O4 -2°; O2-C3-C5-S6 -94°; N8-C9-S10-C11 167°; C9-S10-C11-N12 68°; S10-C11-N12-C13 -127°", "energy_above_the_lowest_kcal_per_mol": 2.87}

COC(=O)[C@H]1S[C@H]2N[C@@H](SCN(/C=N/O)c3cn[nH]c3)C[C@H]21:

{"conformer": "1", "shape": "C1-O2-C3-O4 -1°; O2-C3-C5-S6 -171°; N8-C9-S10-C11 -69°; C9-S10-C11-N12 -67°; S10-C11-N12-C13 -77°", "energy_above_the_lowest_kcal_per_mol": 0.00}
{"conformer": "2", "shape": "C1-O2-C3-O4 -3°; O2-C3-C5-S6 -125°; N8-C9-S10-C11 52°; C9-S10-C11-N12 94°; S10-C11-N12-C13 -113°", "energy_above_the_lowest_kcal_per_mol": 0.12}
{"conformer": "3", "shape": "C1-O2-C3-O4 -1°; O2-C3-C5-S6 -171°; N8-C9-S10-C11 -85°; C9-S10-C11-N12 59°; S10-C11-N12-C13 -96°", "energy_above_the_lowest_kcal_per_mol": 0.63}
{"conformer": "4", "shape": "C1-O2-C3-O4 -1°; O2-C3-C5-S6 -171°; N8-C9-S10-C11 -73°; C9-S10-C11-N12 -65°; S10-C11-N12-C13 -70°", "energy_above_the_lowest_kcal_per_mol": 1.31}
{"conformer": "5", "shape": "C1-O2-C3-O4 -1°; O2-C3-C5-S6 150°; N8-C9-S10-C11 -65°; C9-S10-C11-N12 -173°; S10-C11-N12-C13 -93°", "energy_above_the_lowest_kcal_per_mol": 2.17}

COC(=O)[C@H]1SC[C@](C)(S)[C@@]1(N)C=O:

{"conformer": "1", "shape": "C1-O2-C3-O4 2°; O2-C3-C5-S6 61°; C7-C8-S10-H24 -163°; C8-C11-N12-H25 81°; C8-C11-C13-O14 -96°", "energy_above_the_lowest_kcal_per_mol": 0.00}
{"conformer": "2", "shape": "C1-O2-C3-O4 2°; O2-C3-C5-S6 40°; C7-C8-S10-H24 160°; C8-C11-N12-H25 178°; C8-C11-C13-O14 71°", "energy_above_the_lowest_kcal_per_mol": 0.34}
{"conformer": "3", "shape": "C1-O2-C3-O4 1°; O2-C3-C5-S6 81°; C7-C8-S10-H24 153°; C8-C11-N12-H25 88°; C8-C11-C13-O14 -102°", "energy_above_the_lowest_kcal_per_mol": 0.51}
{"conformer": "4", "shape": "C1-O2-C3-O4 2°; O2-C3-C5-S6 -39°; C7-C8-S10-H24 -177°; C8-C11-N12-H25 -108°; C8-C11-C13-O14 -128°; hydrogen bond N12-H···O14 2.12 Å", "energy_above_the_lowest_kcal_per_mol": 0.88}

COC(=O)[C@H]1SC[C@@](C)(S)[C@]1(N)C=O:

{"conformer": "1", "shape": "C1-O2-C3-O4 1°; O2-C3-C5-S6 50°; C7-C8-S10-H24 -160°; C8-C11-N12-H25 178°; C8-C11-C13-O14 -94°; hydrogen bond N12-H···O4 2.13 Å", "energy_above_the_lowest_kcal_per_mol": 0.00}
{"conformer": "2", "shape": "C1-O2-C3-O4 -4°; O2-C3-C5-S6 133°; C7-C8-S10-H24 66°; C8-C11-N12-H25 23°; C8-C11-C13-O14 112°; hydrogen bond N12-H···O14 2.17 Å", "energy_above_the_lowest_kcal_per_mol": 0.96}
{"conformer": "3", "shape": "C1-O2-C3-O4 3°; O2-C3-C5-S6 57°; C7-C8-S10-H24 52°; C8-C11-N12-H25 163°; C8-C11-C13-O14 109°; hydrogen bond N12-H···O4 2.05 Å", "energy_above_the_lowest_kcal_per_mol": 1.43}
{"conformer": "4", "shape": "C1-O2-C3-O4 0°; O2-C3-C5-S6 -14°; C7-C8-S10-H24 46°; C8-C11-N12-H25 167°; C8-C11-C13-O14 -100°", "energy_above_the_lowest_kcal_per_mol": 1.53}
{"conformer": "5", "shape": "C1-O2-C3-O4 -4°; O2-C3-C5-S6 171°; C7-C8-S10-H24 -161°; C8-C11-N12-H25 -47°; C8-C11-C13-O14 -66°", "energy_above_the_lowest_kcal_per_mol": 1.86}

COC(=O)[C@H]1SC[C@@](C)(S)[C@@]1(N)C=O:

{"conformer": "1", "shape": "C1-O2-C3-O4 4°; O2-C3-C5-S6 -37°; C7-C8-S10-H24 169°; C8-C11-N12-H25 144°; C8-C11-C13-O14 -139°; hydrogen bond N12-H···O14 2.12 Å", "energy_above_the_lowest_kcal_per_mol": 0.00}
{"conformer": "2", "shape": "C1-O2-C3-O4 3°; O2-C3-C5-S6 26°; C7-C8-S10-H24 170°; C8-C11-N12-H25 179°; C8-C11-C13-O14 83°", "energy_above_the_lowest_kcal_per_mol": 0.62}
{"conformer": "3", "shape": "C1-O2-C3-O4 0°; O2-C3-C5-S6 39°; C7-C8-S10-H24 57°; C8-C11-N12-H25 60°; C8-C11-C13-O14 3°", "energy_above_the_lowest_kcal_per_mol": 0.62}
{"conformer": "4", "shape": "C1-O2-C3-O4 3°; O2-C3-C5-S6 24°; C7-C8-S10-H24 -89°; C8-C11-N12-H25 -180°; C8-C11-C13-O14 106°; hydrogen bond N12-H···O4 2.29 Å", "energy_above_the_lowest_kcal_per_mol": 1.43}

COC(=O)[C@H]1SC[C@H](C)[C@H]2[C@@H]1N[C@H](N)C[C@H]2/C=N/c1nnn[nH]1:

{"conformer": "1", "shape": "C1-O2-C3-O4 2°; O2-C3-C5-S6 90°; N12-C13-N14-H38 -64°; C15-C16-C17-N18 18°; C17-N18-C19-N20 -7°; C3 on C5 equatorial; C9 on C8 equatorial; C16 on C10 axial; N12 on C11 equatorial; C8 on C10 equatorial; C5 on C11 axial; N14 on C13 equatorial; C17 on C16 axial", "energy_above_the_lowest_kcal_per_mol": 0.00}
{"conformer": "2", "shape": "C1-O2-C3-O4 3°; O2-C3-C5-S6 -58°; N12-C13-N14-H38 63°; C15-C16-C17-N18 17°; C17-N18-C19-N20 23°; C3 on C5 equatorial; C9 on C8 equatorial; C16 on C10 axial; N12 on C11 equatorial; C8 on C10 equatorial; C5 on C11 axial; N14 on C13 equatorial; C17 on C16 axial", "energy_above_the_lowest_kcal_per_mol": 0.41}
{"conformer": "3", "shape": "C1-O2-C3-O4 -3°; O2-C3-C5-S6 127°; N12-C13-N14-H38 -67°; C15-C16-C17-N18 18°; C17-N18-C19-N20 1°; C3 on C5 equatorial; C9 on C8 equatorial; C16 on C10 axial; N12 on C11 equatorial; C8 on C10 equatorial; C5 on C11 axial; N14 on C13 equatorial; C17 on C16 axial", "energy_above_the_lowest_kcal_per_mol": 1.28}
{"conformer": "4", "shape": "C1-O2-C3-O4 2°; O2-C3-C5-S6 74°; N12-C13-N14-H38 179°; C15-C16-C17-N18 -118°; C17-N18-C19-N20 14°; C3 on C5 equatorial; C9 on C8 equatorial; C16 on C10 axial; N12 on C11 equatorial; C8 on C10 equatorial; C5 on C11 axial; N14 on C13 equatorial; C17 on C16 axial; hydrogen bond N12-H···O4 2.28 Å", "energy_above_the_lowest_kcal_per_mol": 2.96}
{"conformer": "5", "shape": "C1-O2-C3-O4 -1°; O2-C3-C5-S6 112°; N12-C13-N14-H38 -67°; C15-C16-C17-N18 94°; C17-N18-C19-N20 8°; C3 on C5 equatorial; C9 on C8 equatorial; C16 on C10 axial; N12 on C11 equatorial; C8 on C10 equatorial; C5 on C11 axial; N14 on C13 equatorial; C17 on C16 axial", "energy_above_the_lowest_kcal_per_mol": 3.39}